Reaction thermochemistry (calculated, isolated molecules, 298.15 K, from a machine-learned potential, ±0.03 eV)

| reaction | reaction enthalpy (eV) |
| --- | --- |
| CSC1CCC(C2CC2)C1 + hydrogen, [H][H] -> CSC1CCC(C(C)C)C1 | -1.624 |
| CSC1CCC(C2CC2)C1 + chlorine, ClCl -> CSC1CCC(C2CC2)C1Cl + hydrogen chloride, Cl | -1.407 |
| CSC1CCC(C2CC2)C1 + hydrogen peroxide, OO -> CS(=O)C1CCC(C2CC2)C1 + water, O | -2.362 |
| CSC1CCC(C2CC2)C1 + chlorine, ClCl -> CSC1CCC(C2(Cl)CC2)C1 + hydrogen chloride, Cl | -1.352 |
| CSC1CCC(C2CC2)C1 + hydrogen, [H][H] -> CCCC1CCC(SC)C1 | -1.570 |